(SnO)2 clusters (±0.05 eV), calculated

isomer,shape,neighbours per atom,relative energy (eV)
A,flat,2.0,0.0
B,flat,1.5,2.8
C,compact,2.5,4.1
D,flat,1.5,4.9

Isomer A (Å):
O 1.087 -2.342 -0.561
Sn -0.709 -2.258 0.321
Sn 0.459 -1.958 -2.422
O -1.336 -1.874 -1.541

Neighbours:
O: 2 with 2 Sn
Sn: 2 with 2 O

Isomer B (Å):
atom,x,y,z
Sn,-1.870,-2.862,-0.212
Sn,0.256,-0.805,-0.547
O,-1.266,-1.503,0.956
O,1.113,0.598,0.269

Neighbours:
O: 1 with 2 Sn, 1 with 1 Sn
Sn: 1 with 1 O, 1 with 2 O

Isomer C (Å):
4
Sn2O2
O      -1.534      0.235     -0.850
O      -0.195      0.965     -0.900
Sn      0.119     -1.177     -0.563
Sn     -0.913      0.827      1.166

Neighbours:
O: 2 with 1 O and 2 Sn
Sn: 2 with 2 O